# Reaction energies (computed, gas phase, 298.15 K, ±2 kJ/mol)

reaction	reaction enthalpy (kJ/mol)	Gibbs energy of reaction (kJ/mol)
C#CC(C)(C)CCN + [H][H] = C=CC(C)(C)CCN	-166	-128
C#CC(C)(C)CCN + C = C#CC + CC(C)CCN	16	10
C#CC(C)(C)CCN + C = C#CC(C)CCN + CC	16	12
C#CC(C)(C)CCN + ClCl = C#CC(C)(C)C(Cl)CN + Cl	-132	-127
C#CC(C)(C)CCN + ClCl = C#CC(C)(C)CC(N)Cl + Cl	-148	-144
C#CC(C)(C)CF + C = C#CC(C)C + CCF	18	8
C#CC(C)(C)CF + [H][H] = C=CC(C)(C)CF	-168	-130
C#CC(C)(C)CF + ClCl = C#CC(C)(C)C(F)Cl + Cl	-125	-121
C#CC(C)(C)CF + ClCl = C#CC(C)(CF)CCl + Cl	-114	-111
C#CC(C)(C)CN(C)C + ClCl = C#CC(C)(C)CN(C)CCl + Cl	-145	-142
C#CC(C)(C)CN(C)C + C = C#CC(C)C + CCN(C)C	14	3
C#CC(C)(C)CN(C)C + ClCl = C#CC(C)(CCl)CN(C)C + Cl	-122	-120
C#CC(C)(C)CN(C)C + C = C#CC(C)CN(C)C + CC	14	8
C#CC(C)(C)CN(C)C + [H][H] = C=CC(C)(C)CN(C)C	-166	-129
C#CC(C)(C)CO + C = C#CC(C)(C)C + CO	28	22
C#CC(C)(C)CO + ClCl = C#CC(C)(C)C(O)Cl + Cl	-137	-134
C#CC(C)(C)CO + [H][H] = C=CC(C)(C)CO	-167	-129
C#CC(C)(C)CO + ClCl = C#CC(C)(CO)CCl + Cl	-117	-115
C#CC(C)(C)CO = C#CC(C)(C)C=O + [H][H]	81	43
C#CC(C)(C)COC + C = C#CC + COCC(C)C	15	9
C#CC(C)(C)COC + C = C#C + COCC(C)(C)C	25	26
C#CC(C)(C)COC + [H][H] = C=CC(C)(C)COC	-167	-129
C#CC(C)(C)COC + ClCl = C#CC(C)(CCl)COC + Cl	-116	-114
C#CC(C)(C)COC + ClCl = C#CC(C)(C)COCCl + Cl	-135	-131
C#CC(C)(C)CS + ClCl = C#CC(C)(CS)CCl + Cl	-116	-114
C#CC(C)(C)CS + C = C#CC(C)(C)C + CS	16	9
C#CC(C)(C)CS + C = C#C + CC(C)(C)CS	27	28
C#CC(C)(C)CS + ClCl = C#CC(C)(C)C(S)Cl + Cl	-112	-109
C#CC(C)(C)CS + [H][H] = C=CC(C)(C)CS	-168	-130
C#CCC(C)(C)Br = C#CC=C(C)C + Br	59	11
C#CCC(C)(C)Br = C#CCC(=C)C + Br	82	35
C#CCC(C)(C)Br + [H][H] = C=CCC(C)(C)Br	-168	-131
C#CCC(C)(C)Br + Cl = C#CCC(C)(C)Cl + Br	6	6
C#CCC(C)(C)Br + ClCl = C#CC(Cl)C(C)(C)Br + Cl	-104	-102
C#CCC(C)(C)Br + ClCl = C#CCC(C)(Br)CCl + Cl	-114	-112
C#CCC(C)(C)Br + C = C#CC + CC(C)(C)Br	7	4
C#CCC(C)(C)Br + C = C#CCC(C)Br + CC	26	20
C#CCC(C)(C)C#N + O = C#CCC(C)(C)C(N)=O	-71	-23
C#CCC(C)(C)C#N + C = C#CCC(C)C#N + CC	22	17
C#CCC(C)(C)C#N + [H][H] = C=CCC(C)(C)C#N	-170	-133
C#CCC(C)(C)C#N + ClCl = C#CC(Cl)C(C)(C)C#N + Cl	-102	-100
C#CCC(C)(C)C#N + ClCl = C#CCC(C)(C#N)CCl + Cl	-111	-108
C#CCC(C)(C)C#N + C = C#CCC(C)(C)C + C#N	33	33